# Geometry and vibrations, calculated (isolated molecules, Å, at the energy minimum)

## C#CN(O)c1cc([C@@H](O)[C@@]2(NO)SCC[C@@H]2F)ncn1, C11H13FN4O3S

Harmonic vibrations (cm^-1): 15, 36, 40, 64, 80, 96, 119, 145, 167, 188, 199, 204, 208, 229, 274, 292, 326, 328, 362, 375, 404, 411, 429, 449, 456, 471, 493, 506, 527, 541, 562, 605, 615, 648, 696, 708, 711, 749, 780, 787, 854, 872, 878, 910, 936, 992, 996, 1001, 1008, 1035, 1045, 1065, 1078, 1099, 1138, 1188, 1198, 1201, 1204, 1227, 1232, 1288, 1299, 1324, 1330, 1332, 1346, 1367, 1387, 1413, 1422, 1478, 1488, 1502, 1504, 1515, 1571, 1590, 1646, 2201, 3044, 3073, 3076, 3114, 3131, 3143, 3189, 3249, 3470, 3518, 3536, 3797, 3826
Zero-point energy: 155.3 kcal/mol
Entropy at 298.15 K (vibrations below 60 cm^-1 counted as 60): 592.6 J/(mol K)
Rotational constants (GHz): 0.600, 0.189, 0.175

33
C#CN(O)c1cc([C@@H](O)[C@@]2(NO)SCC[C@@H]2F)ncn1
H 3.6778 -0.2423 0.0662
C -0.2233 -1.3871 -2.2189
C -0.6989 -1.1599 0.3055
C 1.6408 1.1113 2.1723
C 2.7417 -0.0334 0.5669
C -0.4640 -0.6175 -3.4963
N 1.6772 -0.6909 0.1439
H 3.5174 2.1523 2.7624
N 1.7201 2.0242 3.1830
C 0.4392 0.4838 1.8218
N -2.5104 -1.1777 -1.4264
O 2.9682 2.6075 3.4320
H -0.8336 1.5140 -3.7929
O -2.8096 -2.4261 -0.7679
H 0.8157 -1.3450 -1.8992
H -1.4781 -0.8225 -3.8345
S -1.0539 1.0128 -1.4468
H -0.4884 0.6893 2.3291
C 0.6991 2.4867 3.9050
H -3.1219 -0.5216 -0.9540
C -0.2349 2.8872 4.5526
H -2.4036 -1.5980 1.0517
H 0.7326 1.1388 -3.0544
H -1.0561 3.2415 5.1228
O -1.7501 -0.9097 1.2109
C 0.5186 -0.4139 0.7829
H -2.6257 -3.0737 -1.4534
C -1.1243 -0.7758 -1.1392
N 2.7967 0.8631 1.5542
H 0.2423 -0.9059 -4.2729
H -0.4470 -2.2237 0.2898
C -0.3135 0.8458 -3.1129
F -0.5501 -2.7333 -2.3829

## C#CN(O)c1cc([C@@H](O)[C@@]2(NO)SCC[C@H]2F)ncn1, C11H13FN4O3S

Harmonic vibrations (cm^-1): 21, 41, 50, 60, 68, 97, 116, 130, 162, 182, 199, 207, 224, 227, 264, 287, 305, 315, 345, 363, 376, 396, 432, 443, 452, 488, 497, 530, 546, 565, 592, 604, 636, 674, 706, 713, 721, 747, 785, 798, 835, 875, 892, 905, 926, 976, 994, 1004, 1006, 1045, 1058, 1061, 1091, 1108, 1126, 1160, 1180, 1199, 1205, 1216, 1251, 1305, 1316, 1325, 1334, 1350, 1360, 1366, 1368, 1373, 1443, 1471, 1474, 1498, 1502, 1507, 1570, 1590, 1648, 2202, 3076, 3084, 3097, 3109, 3135, 3153, 3197, 3232, 3470, 3485, 3545, 3641, 3825
Zero-point energy: 155.1 kcal/mol
Entropy at 298.15 K (vibrations below 60 cm^-1 counted as 60): 596.4 J/(mol K)
Rotational constants (GHz): 0.547, 0.205, 0.175

33
C#CN(O)c1cc([C@@H](O)[C@@]2(NO)SCC[C@H]2F)ncn1
C -0.4530 -0.9652 -1.0079
O -3.1616 0.8338 0.7152
C -2.2205 0.5937 -1.9328
C 4.0184 0.4695 1.5422
C 4.5848 1.3900 1.0100
C -1.3390 0.2670 -0.7064
C 0.7477 -2.8196 1.8741
H 3.4043 -1.8891 3.3921
O 4.0106 -1.1440 3.2091
F -1.5042 0.2972 -3.0919
H -2.9318 2.3603 -2.9145
H -3.1100 -0.0334 -1.9333
H -3.2178 2.3022 -1.1608
H -1.2921 3.7795 -1.3272
H 1.9031 0.2017 -0.0316
C -2.5091 2.0745 -1.9519
C 0.4211 -1.3523 0.1708
H 0.4317 -3.7030 2.4120
H -2.8545 1.3291 1.4782
H 0.1795 -0.7113 -1.8568
H 5.0844 2.2008 0.5428
N 1.8436 -2.2144 2.3289
C -1.1761 2.7627 -1.6930
S -0.3612 1.7799 -0.3960
C 2.2411 -1.1405 1.6418
O -1.2988 -2.0387 -1.3525
C 1.5580 -0.6596 0.5174
H -0.5545 2.7700 -2.5846
N -2.0862 -0.0854 0.4972
H -1.1789 -2.7007 -0.6532
N 3.3675 -0.5410 2.1217
N 0.0157 -2.4521 0.8370
H -2.5622 -0.9619 0.3039

## C#CN(O)c1cc([C@@H](O)[C@]2(NO)SCC[C@@H]2F)ncn1, C11H13FN4O3S

Harmonic vibrations (cm^-1): 15, 39, 50, 59, 79, 97, 110, 153, 163, 173, 185, 200, 212, 226, 237, 273, 291, 307, 347, 366, 377, 381, 431, 439, 445, 486, 500, 510, 532, 559, 595, 604, 639, 678, 712, 715, 716, 742, 791, 800, 842, 869, 896, 912, 945, 977, 996, 1004, 1014, 1046, 1047, 1066, 1088, 1106, 1131, 1166, 1189, 1202, 1208, 1215, 1261, 1296, 1306, 1319, 1340, 1364, 1366, 1368, 1376, 1384, 1444, 1465, 1472, 1500, 1505, 1518, 1571, 1589, 1647, 2204, 3074, 3081, 3092, 3117, 3131, 3147, 3193, 3225, 3450, 3469, 3546, 3723, 3812
Zero-point energy: 155.1 kcal/mol
Entropy at 298.15 K (vibrations below 60 cm^-1 counted as 60): 598.3 J/(mol K)
Rotational constants (GHz): 0.651, 0.176, 0.164

33
C#CN(O)c1cc([C@@H](O)[C@]2(NO)SCC[C@@H]2F)ncn1
H -1.4231 1.1780 1.0303
C 1.7546 -0.9521 0.1874
H -2.3169 -0.9509 0.3269
H -0.4346 -2.2597 2.9399
S -2.0167 1.1604 -2.5641
H 0.4544 0.1259 -1.7438
N -0.4160 -1.4307 1.0608
H -1.4636 -1.8697 -1.7899
C 4.5826 -1.0513 0.8387
C -2.2049 2.6746 -0.3593
C 0.3843 -0.9634 0.0750
H -1.9011 3.5757 0.1727
C 0.1934 -1.8864 2.1420
H 3.1639 -2.2373 3.2775
H 6.2011 -0.2544 -0.5316
C 5.4424 -0.6274 0.1094
N 1.5072 -1.9336 2.3632
H 2.3925 -0.5703 -0.5946
O -0.5726 -1.5872 -2.0352
C -2.1006 2.8424 -1.8699
O 4.0267 -2.0156 2.8739
H -3.2208 2.4112 -0.0759
C -1.3009 1.5248 0.0043
H -2.9659 3.3485 -2.2900
O -3.8199 0.0959 -0.3395
N 3.6176 -1.5240 1.6293
C -1.5334 0.3722 -0.9835
F 0.0247 1.9545 -0.1264
H -4.2838 -0.0151 -1.1739
C 2.2799 -1.4646 1.3812
C -0.2685 -0.4838 -1.2079
N -2.5812 -0.5726 -0.5808
H -1.2006 3.3861 -2.1461

## C#CCC[C@@H](O)c1ccccc1, C11H12O

Harmonic vibrations (cm^-1): 31, 40, 82, 101, 183, 227, 266, 292, 303, 340, 365, 410, 492, 531, 567, 627, 637, 638, 650, 713, 768, 781, 860, 864, 887, 935, 969, 992, 1008, 1018, 1027, 1048, 1078, 1093, 1113, 1172, 1194, 1195, 1226, 1243, 1311, 1315, 1344, 1354, 1364, 1400, 1427, 1477, 1483, 1489, 1531, 1634, 1654, 2172, 3017, 3050, 3060, 3099, 3111, 3168, 3180, 3190, 3198, 3207, 3464, 3836
Zero-point energy: 125.1 kcal/mol
Entropy at 298.15 K (vibrations below 60 cm^-1 counted as 60): 443.6 J/(mol K)
Rotational constants (GHz): 2.139, 0.486, 0.435

24
C#CCC[C@@H](O)c1ccccc1
C -0.0819 -3.2846 1.2013
C -0.3116 -3.5208 2.3612
O 1.9675 -0.7109 -0.1650
H -1.0642 1.0549 1.6752
H -0.0609 -1.3505 -1.6119
C 0.6128 -0.4950 0.2178
C -0.2103 -1.5202 -0.5442
H 2.5149 -0.0840 0.3126
C 0.1214 2.8445 -1.5310
H -1.1216 4.4783 -0.8983
H 1.2367 -3.1066 -0.4131
H -0.3815 -3.6489 -0.8329
H 0.4597 3.3453 -2.4274
C -0.7359 1.5553 0.7725
C 0.5786 1.5644 -1.2398
H -1.2654 -1.3561 -0.3236
C -1.1980 2.8343 0.4803
H 0.4960 -0.6813 1.2905
H -1.8847 3.3263 1.1548
C -0.7692 3.4817 -0.6729
H 1.2763 1.0681 -1.9005
C 0.1524 0.9099 -0.0846
H -0.5098 -3.7442 3.3796
C 0.1785 -2.9597 -0.2005

## CCN1C[C@@H](Br)[C@@](O)(S(=O)(=O)N[C@H]2S[C@](O)(C(=O)OC)O[C@H]2Cl)C1, C11H18BrClN2O7S2

Harmonic vibrations (cm^-1): 11, 16, 24, 32, 49, 55, 69, 76, 100, 115, 120, 134, 145, 166, 177, 183, 187, 204, 221, 241, 254, 261, 277, 287, 302, 328, 339, 359, 366, 391, 414, 421, 435, 454, 483, 491, 498, 513, 537, 544, 566, 590, 609, 614, 650, 670, 684, 749, 792, 809, 820, 838, 866, 898, 938, 954, 973, 984, 996, 1038, 1060, 1064, 1078, 1085, 1089, 1126, 1141, 1151, 1170, 1186, 1186, 1196, 1201, 1215, 1224, 1233, 1244, 1268, 1272, 1289, 1304, 1320, 1334, 1339, 1343, 1359, 1385, 1391, 1393, 1410, 1423, 1440, 1471, 1485, 1491, 1498, 1501, 1507, 1508, 1511, 1525, 1791, 3004, 3012, 3039, 3047, 3071, 3081, 3082, 3102, 3117, 3122, 3127, 3135, 3147, 3158, 3191, 3543, 3697, 3783
Zero-point energy: 198.7 kcal/mol
Entropy at 298.15 K (vibrations below 60 cm^-1 counted as 60): 723.0 J/(mol K)
Rotational constants (GHz): 0.299, 0.100, 0.089

42
CCN1C[C@@H](Br)[C@@](O)(S(=O)(=O)N[C@H]2S[C@](O)(C(=O)OC)O[C@H]2Cl)C1
C -0.3928 -3.2419 1.6539
S -1.1700 -0.1901 -0.6954
H -3.6610 3.6078 -2.4877
O 0.7462 -3.8387 2.1463
O 0.8915 1.1553 0.1607
H 4.4284 -4.8850 0.3382
H 1.3703 0.6367 -0.4955
N -1.0518 3.4886 -1.3201
C 0.0274 -1.9636 0.9306
C -1.1197 2.3439 0.6442
H -2.6082 2.6273 -3.5033
H 0.5790 2.3582 -2.0338
O -0.2934 -0.7902 -1.6586
H -2.2874 4.1347 0.2568
H 4.1044 -3.7177 -0.9752
C 4.2547 -3.8417 0.0900
H -0.7616 4.3560 -3.1645
H -1.8231 5.2406 -2.0890
O 3.9779 -3.7373 2.7157
O 3.0363 -3.3903 0.7036
Br -2.1121 1.5729 2.1200
H 0.5108 -2.2472 -0.0015
C -1.9862 3.2144 -0.2410
O 1.8266 -2.9466 3.9980
C 3.0513 -3.3932 2.0251
H -2.8800 2.6566 -0.5455
C -1.5794 4.2404 -2.4510
N -1.0882 -1.1268 0.6247
H -0.8878 -3.9448 0.9924
C -0.3921 1.4131 -0.3355
H 5.0900 -3.2412 0.4383
S 1.2659 -1.2475 2.0736
C -0.4365 2.2130 -1.6647
H -1.0007 1.6577 -2.4216
H -1.6829 -0.8419 1.3927
C -2.7966 3.6397 -3.1488
H -3.0612 4.2495 -4.0116
H 2.6546 -3.4059 4.2034
C 1.7229 -2.9193 2.6364
O -2.5447 0.0526 -0.9780
H -0.3417 2.9364 1.1158
Cl -1.5791 -2.8845 2.9618

## O=C(N[C@@]12CCCC[C@@H]1CNCC2)[C@@H]1CC[C@@H]2CCOC[C@@]21Cl, C18H29ClN2O2

Harmonic vibrations (cm^-1): 22, 30, 40, 70, 78, 126, 133, 150, 161, 171, 201, 208, 214, 223, 260, 264, 306, 335, 340, 359, 370, 381, 403, 415, 435, 442, 447, 452, 477, 484, 505, 547, 569, 607, 609, 636, 703, 711, 779, 788, 806, 820, 825, 832, 841, 865, 876, 903, 910, 918, 928, 945, 969, 971, 981, 992, 1018, 1021, 1026, 1034, 1040, 1055, 1067, 1071, 1076, 1086, 1104, 1131, 1145, 1154, 1160, 1165, 1175, 1177, 1192, 1195, 1201, 1212, 1226, 1234, 1241, 1264, 1268, 1278, 1301, 1306, 1308, 1310, 1315, 1319, 1328, 1338, 1341, 1354, 1357, 1366, 1375, 1380, 1389, 1391, 1394, 1399, 1404, 1411, 1428, 1433, 1482, 1485, 1489, 1491, 1494, 1497, 1498, 1506, 1507, 1513, 1516, 1520, 1529, 1552, 1730, 2953, 2962, 3012, 3013, 3021, 3024, 3032, 3036, 3039, 3047, 3048, 3049, 3050, 3063, 3068, 3072, 3076, 3079, 3079, 3084, 3087, 3095, 3099, 3103, 3116, 3121, 3127, 3534, 3616
Zero-point energy: 290.6 kcal/mol
Entropy at 298.15 K (vibrations below 60 cm^-1 counted as 60): 613.5 J/(mol K)
Rotational constants (GHz): 0.504, 0.151, 0.136

52
O=C(N[C@@]12CCCC[C@@H]1CNCC2)[C@@H]1CC[C@@H]2CCOC[C@@]21Cl
C -1.1058 2.4552 3.0495
C -0.3282 -2.7221 -3.4532
H 0.4927 3.5061 0.9576
C -1.0803 -2.8884 -1.0502
H 1.1517 -0.2629 -5.1463
N -0.1134 -1.8121 -4.5692
H -0.2724 0.5599 -3.3662
C 0.8012 0.9094 2.4297
H -1.8599 1.6643 0.4068
H -0.4616 3.3795 4.8867
H -0.0817 -4.1102 0.4165
H -2.4171 3.7285 1.8787
H 1.4082 0.6585 -2.8397
C -0.6404 1.2933 2.1216
H -0.4052 0.9380 5.2171
H -0.9100 3.8850 -0.0305
C 1.4855 -1.4690 -1.1883
H 1.1999 1.6326 5.4888
H -1.6182 -2.3514 -0.2631
H -1.7037 -1.4293 -2.5126
H -1.7544 -3.6757 -1.3953
C 0.0920 1.1466 -0.3289
C -0.8161 1.8266 0.6842
C 1.1420 -2.3833 -0.0165
H 1.9234 -1.4302 -4.0728
C -0.5752 3.3223 0.8389
H -1.1132 -3.4298 -3.7228
C -0.7823 -1.9444 -2.2206
Cl -1.6633 -0.1775 2.3629
H 0.7975 3.2785 3.6697
O 1.0020 0.5506 3.7765
H 0.5733 -3.3061 -3.2202
H 1.1027 0.0470 1.8403
C -0.0445 2.7382 4.1094
H 0.0929 -2.3423 -5.4048
H -1.0479 4.5916 2.5682
O 1.2052 1.5834 -0.5859
C 0.6032 -0.0308 -3.0892
H 2.0577 -2.8078 0.3971
N -0.4348 0.0303 -0.8806
C -1.3544 3.6507 2.1117
C 0.4361 1.4448 4.7345
H -1.3283 -0.2649 -0.5245
H 0.6756 -4.1442 -1.1628
H 2.1379 -0.6554 -0.8717
H 1.4423 1.7466 2.1343
H -2.0228 2.1537 3.5536
C 0.1832 -3.4891 -0.4400
H 2.0308 -2.0425 -1.9409
H 0.6745 -1.8021 0.7825
C 0.9831 -0.8974 -4.2768
C 0.2403 -0.8524 -1.8432